# Enthalpies of homolysis of NCN1CCC(S)CC1=O, computed (gas phase, 298.15 K, from a machine-learned potential, ±0.02 eV)

| bond | radicals formed | enthalpy of homolysis (eV) |
| --- | --- | --- |
| C-S | NCN1CC[CH]CC1=O + [SH] | 3.206 |
| C-N | [NH2] + [CH2]N1CCC(S)CC1=O | 3.577 |
| S-H | NCN1CCC([S])CC1=O + [H] | 3.812 |
| C-N | [CH2]N + O=C1CC(S)CC[N]1 | 3.889 |
| C-H | NCN1[CH]CC(S)CC1=O + [H] | 3.928 |
| C-H | NCN1CC[C](S)CC1=O + [H] | 4.055 |
| C-H | NCN1CCC(S)[CH]C1=O + [H] | 4.091 |
| C-H | N[CH]N1CCC(S)CC1=O + [H] | 4.109 |
| C-H | NCN1C[CH]C(S)CC1=O + [H] | 4.272 |
| N-H | [NH]CN1CCC(S)CC1=O + [H] | 4.404 |